## Calculated reaction enthalpies from bond strengths (isolated molecules, 298.15 K, bond dissociation enthalpies in kJ/mol, ±2 kJ/mol)

NC(CF)C(=O)NCC1CO1 + [H][H] (hydrogen) -> O=CNCC1CO1 + NCCF: ΔH -0.6 kJ/mol
  broken: C-C in NC(CF)C(=O)NCC1CO1 340.3, H-H in [H][H] (hydrogen) 435.4
  formed: C-H in O=CNCC1CO1 395.1, C-H in NCCF 381.2